Conformers of C/N=C(/CN)C(=O)O, computed (isolated molecules, atoms numbered as in the SMILES, hydrogens last, ±0.004 eV):

{"conformer": "1", "shape": "N2-C3-C4-N5 -117°; C3-C4-N5-H14 -167°; N2-C3-C6-O7 -35°; C3-C6-O8-H16 -1°; hydrogen bond O8-H···N5 1.78 Å", "delta_e_ev": 0.000}
{"conformer": "2", "shape": "N2-C3-C4-N5 6°; C3-C4-N5-H14 60°; N2-C3-C6-O7 -43°; C3-C6-O8-H16 178°", "delta_e_ev": 0.114}
{"conformer": "3", "shape": "N2-C3-C4-N5 17°; C3-C4-N5-H14 -151°; N2-C3-C6-O7 -35°; C3-C6-O8-H16 179°", "delta_e_ev": 0.149}
{"conformer": "4", "shape": "N2-C3-C4-N5 -12°; C3-C4-N5-H14 143°; N2-C3-C6-O7 -122°; C3-C6-O8-H16 179°; hydrogen bond N5-H···N2 2.20 Å", "delta_e_ev": 0.171}